Conformers (computed, gas phase, atoms numbered as in the SMILES, hydrogens last, ±0.004 eV)

C=CCCc1cccc([S@@](C)=O)c1

conformer: shape, ΔE (eV)
1: C1-C2-C3-C4 117°; C2-C3-C4-C5 -65°; C3-C4-C5-C6 -84°; C8-C9-S10-C11 79°, 0.000
2: C1-C2-C3-C4 114°; C2-C3-C4-C5 -67°; C3-C4-C5-C6 97°; C8-C9-S10-C11 79°, 0.006
3: C1-C2-C3-C4 -117°; C2-C3-C4-C5 -178°; C3-C4-C5-C6 91°; C8-C9-S10-C11 79°, 0.009
4: C1-C2-C3-C4 117°; C2-C3-C4-C5 177°; C3-C4-C5-C6 83°; C8-C9-S10-C11 77°, 0.009
5: C1-C2-C3-C4 116°; C2-C3-C4-C5 178°; C3-C4-C5-C6 -98°; C8-C9-S10-C11 76°, 0.011

C=CCCc1cccc([N+](=O)[O-])c1

1: C1-C2-C3-C4 -114°; C2-C3-C4-C5 66°; C3-C4-C5-C6 83°; C8-C9-N10-O11 0°, 0.000
2: C1-C2-C3-C4 116°; C2-C3-C4-C5 -66°; C3-C4-C5-C6 99°; C8-C9-N10-O11 -178°, 0.001
3: C1-C2-C3-C4 117°; C2-C3-C4-C5 179°; C3-C4-C5-C6 89°; C8-C9-N10-O11 -179°, 0.006
4: C1-C2-C3-C4 -117°; C2-C3-C4-C5 -179°; C3-C4-C5-C6 89°; C8-C9-N10-O11 -179°, 0.007
5: C1-C2-C3-C4 117°; C2-C3-C4-C5 63°; C3-C4-C5-C6 -101°; C8-C9-N10-O11 178°, 0.007

C=CCCc1cccc([SiH3])c1

1: C1-C2-C3-C4 117°; C2-C3-C4-C5 179°; C3-C4-C5-C6 90°, 0.000
2: C1-C2-C3-C4 118°; C2-C3-C4-C5 63°; C3-C4-C5-C6 77°, 0.000
3: C1-C2-C3-C4 -117°; C2-C3-C4-C5 -179°; C3-C4-C5-C6 89°, 0.000
4: C1-C2-C3-C4 117°; C2-C3-C4-C5 179°; C3-C4-C5-C6 90°, 0.001
5: C1-C2-C3-C4 118°; C2-C3-C4-C5 63°; C3-C4-C5-C6 -102°, 0.002